Cactus cut from lithium fluoride, Li16F16, heated, 1.5 ps at each temperature, calculated

temperature (K),bonds left from before heating,pieces,outcome
300,100%,1,bends but holds
700,86%,1,bends but holds
1100,67%,1,loses its order
1600,36%,1,loses its order
2200,21%,1,loses its order

* * *

Car cut from diamond, C30H44, heated, 1.5 ps at each temperature

temperature (K)  bonds left from before heating  pieces  outcome
300              100%                            1       holds its shape
700              100%                            1       holds its shape
1100             100%                            1       holds its shape
1600             100%                            1       bends but holds
2200             100%                            1       bends but holds

* * *

Cross cut from table salt, Na24Cl24, heated, 1.5 ps at each temperature

| temperature (K) | bonds left from before heating | pieces | outcome |
| --- | --- | --- | --- |
| 300 | 96% | 1 | bends but holds |
| 700 | 90% | 1 | bends but holds |
| 1100 | 73% | 1 | rearranges |
| 1600 | 50% | 1 | loses its order |
| 2200 | 27% | 1 | loses its order |

* * *

Pretzel cut from lithium fluoride, Li25F25, heated, 1.5 ps at each temperature

temperature (K),bonds left from before heating,pieces,outcome
300,93%,1,bends but holds
700,89%,1,bends but holds
1100,61%,1,loses its order
1600,53%,1,loses its order
2200,22%,1,loses its order

Relaxed (Å):
F -1.88 -2.90 0.46
F -4.15 -0.37 0.54
Li -2.89 -1.69 0.98
F -3.95 -0.88 2.30
Li 0.35 -6.01 -1.42
F -1.41 -5.31 -1.60
F 0.72 -4.86 -0.06
Li -0.94 -4.16 -0.25
Li -5.30 0.10 3.16
F -5.06 1.80 3.60
F -6.62 0.36 1.98
Li -6.39 2.09 2.44
F -0.22 -7.60 -2.31
Li -1.73 -6.79 -2.36
Li -5.58 0.83 0.60
F -5.33 2.52 1.07
Li -4.01 2.73 2.38
F 2.88 -8.20 -3.59
Li 1.48 -7.97 -2.65
Li -1.06 4.31 2.07
F -2.47 3.45 2.37
Li 3.64 -6.88 -2.84
F 2.20 -6.45 -1.67
Li 2.40 -5.31 -0.23
F 0.38 5.07 1.60
Li 1.75 5.56 0.73
Li 5.32 -5.64 -0.63
F 4.04 -4.85 0.30
F 4.14 5.97 -3.44
Li 4.01 5.62 -1.72
F 3.08 5.73 -0.28
F 6.32 -4.18 -0.92
Li 4.96 -3.33 0.10
Li 6.25 -4.41 -2.77
F 5.48 -1.70 -0.25
Li 6.08 -0.13 -0.69
F 5.34 2.83 -4.18
Li 4.83 2.41 -2.51
Li 5.03 4.57 -3.75
F 5.18 4.08 -1.87
F 6.83 -2.82 -3.17
Li 6.84 -2.41 -1.35
Li 7.34 -1.17 -3.51
F 7.55 -0.69 -1.65
F 7.35 0.49 -4.08
Li 7.66 1.01 -2.35
Li 7.02 2.23 -4.27
F 5.96 1.52 -1.37
Li 6.71 3.29 -1.48
F 7.86 2.78 -2.71

* * *

Snowman cut from zinc sulfide, Zn11S11, heated, 1.5 ps at each temperature

temperature (K)	bonds left from before heating	pieces	outcome
300	97%	1	bends but holds
700	100%	1	bends but holds
1100	94%	1	bends but holds
1600	75%	1	rearranges
2200	72%	1	rearranges

* * *

Tree cut from potassium bromide, K14Br14, heated, 1.5 ps at each temperature

temperature (K)  bonds left from before heating  pieces  outcome
300              100%                            1       bends but holds
700              96%                             1       bends but holds
1100             82%                             1       rearranges
1600             67%                             1       loses its order
2200             51%                             2       loses its order and sheds a piece

Pieces at the end of 2200 K: K12Br12 and K2Br2